# Bonds broken and formed (calculated, isolated molecules, 298.15 K, bond dissociation enthalpies in kcal/mol, ±0.6 kcal/mol)

NCc1ccc2ccc(C(=O)O)cc2n1 + N -> NCN + O=C(O)c1ccc2cccnc2c1; broken C-C in NCc1ccc2ccc(C(=O)O)cc2n1 92.0, N-H in N 107.2; formed C-N in NCN 81.9, C-H in O=C(O)c1ccc2cccnc2c1 106.4; ΔH 199.2 - 188.3 = 10.9 kcal/mol